Bond strengths of C=C(C)CC(=O)F (calculated, isolated molecules, 298.15 K, machine-learned potential, ±1.8 kJ/mol):

bond: radicals formed; bond dissociation enthalpy (kJ/mol)
C-C: C=[C]CC(=O)F + methyl radical ([CH3]); 426.0
C-C: C=[C]C + [CH2]C(=O)F; 394.7
C-C: [CH2]C(=C)C + O=[C]F; 347.2
C-F: C=C(C)C[C]=O + fluorine atom ([F]); 506.8
C-H: [CH]=C(C)CC(=O)F + hydrogen atom ([H]); 470.1
C-H: [CH2]C(=C)CC(=O)F + hydrogen atom ([H]); 374.2
C-H: C=C(C)[CH]C(=O)F + hydrogen atom ([H]); 347.2